# Computed conformers of CC(C)(C)N[C@H]1CC[C@H]2CCC[C@@H](F)[C@@]21Cl (gas phase, atoms numbered as in the SMILES, hydrogens last, machine-learned potential, ±0.4 kJ/mol)

conformer: shape, energy above the lowest (kJ/mol)
1: C1-C2-N5-C6 -177°; C2-N5-C6-C7 105°; C8 on C9 equatorial; F14 on C13 equatorial; Cl16 on C15 axial; C6 on C15 equatorial, 0.00
2: C1-C2-N5-C6 -52°; C2-N5-C6-C7 94°; C8 on C9 equatorial; F14 on C13 equatorial; Cl16 on C15 axial; C6 on C15 equatorial, 4.33
3: C1-C2-N5-C6 -172°; C2-N5-C6-C7 88°; C8 on C9 equatorial; F14 on C13 equatorial; Cl16 on C15 axial; C6 on C15 equatorial, 4.67
4: C1-C2-N5-C6 109°; C2-N5-C6-C7 154°; C8 on C9 equatorial; F14 on C13 equatorial; Cl16 on C15 axial; C6 on C15 equatorial, 13.61
5: C1-C2-N5-C6 -179°; C2-N5-C6-C7 111°, 29.00